**Reaction energies (calculated, isolated molecules, 298.15 K, ±0.04 eV)**

reaction: type | reaction enthalpy (eV)
COC(F)(F)c1ccc(C#N)c(N=CC2(N(C)C)CCC(F)O2)c1 + O ⇌ COC(F)(F)c1ccc(C(N)=O)c(N=CC2(N(C)C)CCC(F)O2)c1: addition of water to the C≡N bond | -0.823
COC(F)(F)c1ccc(C#N)c(N=CC2(N(C)C)CCC(F)O2)c1 + ClCl ⇌ COC(F)(F)c1ccc(C#N)c(N=CC2(N(C)C)CCC(F)(Cl)O2)c1 + Cl: chlorination of a saturated carbon | -1.254
COC(F)(F)n1cccc1 + O[N+](=O)[O-] ⇌ COC(F)(F)n1cccc1[N+](=O)[O-] + O: nitration of the aromatic ring with nitric acid | -1.017
COC(F)(F)n1cccc1 + ClCl ⇌ FC(F)(OCCl)n1cccc1 + Cl: chlorination of a saturated carbon | -1.198
COC(F)(Oc1nnc(OC(N)=O)s1)P(C)C + ClCl ⇌ COC(F)(Oc1nnc(OC(N)=O)s1)P(C)CCl + Cl: chlorination of a saturated carbon | -0.934
COC(F)(Oc1nnc(OC(N)=O)s1)P(C)C + O ⇌ COC(F)(Oc1nnc(OC(=O)O)s1)P(C)C + N: hydrolysis of the C(=O)-N bond | 0.293